Relaxed molecules: calculated positions (Å); atoms in the order of the SMILES, hydrogens last

CC(=O)[C@H]1O[C@H]1C=O

Double bonds: C2=O3, C7=O8

14
CC(=O)[C@H]1O[C@H]1C=O
C -1.858 0.414 1.033
C -0.708 -0.451 0.606
O -0.830 -1.607 0.276
C 0.637 0.229 0.604
O 1.786 -0.589 0.558
C 1.505 0.189 -0.597
C 1.091 -0.569 -1.817
O 1.147 -0.064 -2.912
H -2.795 -0.108 0.865
H -1.758 0.657 2.092
H -1.848 1.356 0.483
H 0.724 1.107 1.236
H 2.160 1.033 -0.780
H 0.745 -1.597 -1.648

O=C(/C=C\O)Cc1ccc(Cl)cc1

Double bonds: O1=C2, C3=C4
Aromatic bonds: C7:C8, C7:C13, C8:C9, C9:C10, C10:C12, C12:C13

22
O=C(/C=C\O)Cc1ccc(Cl)cc1
O 0.710 -0.869 -2.500
C -0.232 -0.600 -1.744
C -1.078 0.552 -1.962
C -0.855 1.370 -3.019
O 0.111 1.201 -3.905
C -0.493 -1.465 -0.531
C -0.005 -0.763 0.713
C 1.353 -0.480 0.863
C 1.823 0.182 1.987
C 0.922 0.568 2.972
Cl 1.499 1.398 4.377
C -0.432 0.299 2.847
C -0.888 -0.365 1.713
H -1.886 0.771 -1.282
H -1.469 2.239 -3.214
H 0.594 0.385 -3.621
H 0.033 -2.406 -0.678
H -1.562 -1.663 -0.447
H 2.049 -0.778 0.088
H 2.874 0.402 2.105
H -1.117 0.604 3.624
H -1.944 -0.580 1.613

COP(=O)(OC)O/C=C/CC=O

Double bonds: P3=O4, C8=C9, C11=O12

23
COP(=O)(OC)O/C=C/CC=O
C 3.316 -0.039 -1.925
O 1.996 0.377 -1.542
P 1.025 -0.702 -0.960
O 1.555 -1.562 0.092
O 0.516 -1.431 -2.252
C -0.320 -2.588 -2.090
O -0.226 0.171 -0.535
C -0.405 0.531 0.789
C -1.311 1.441 1.115
C -1.550 1.835 2.534
C -2.982 1.674 2.977
O -3.879 1.288 2.269
H 3.791 -0.572 -1.105
H 3.865 0.866 -2.155
H 3.262 -0.675 -2.806
H -0.428 -3.027 -3.075
H -1.295 -2.287 -1.713
H 0.147 -3.293 -1.408
H 0.221 -0.001 1.491
H -1.909 1.902 0.341
H -1.291 2.885 2.708
H -0.923 1.259 3.221
H -3.176 1.948 4.029

C=C/C=C(/S)C(=O)c1ccncc1

Double bonds: C1=C2, C3=C4, C6=O7
Aromatic bonds: C8:C9, C8:C13, C9:C10, C10:N11, N11:C12, C12:C13

22
C=C/C=C(/S)C(=O)c1ccncc1
C 2.494 -2.169 -0.341
C 1.395 -1.528 0.081
C 0.088 -2.158 0.075
C -1.081 -1.607 0.465
S -2.564 -2.555 0.406
C -1.235 -0.217 1.002
O -1.880 -0.022 2.013
C -0.647 0.937 0.255
C -0.431 2.135 0.929
C 0.071 3.215 0.216
N 0.342 3.178 -1.092
C 0.112 2.028 -1.730
C -0.370 0.883 -1.106
H 2.442 -3.182 -0.718
H 3.462 -1.694 -0.316
H 1.485 -0.520 0.459
H 0.070 -3.198 -0.234
H -3.160 -1.891 1.403
H -0.655 2.211 1.983
H 0.262 4.157 0.713
H 0.328 2.021 -2.790
H -0.527 -0.024 -1.673

O=C[C@H](Cc1ccco1)c1ccc([N+](=O)[O-])cc1

Double bonds: O1=C2, N14=O15
Aromatic bonds: C5:C6, C5:O9, C6:C7, C7:C8, C8:O9, C10:C11, C10:C18, C11:C12, C12:C13, C13:C17, C17:C18

29
O=C[C@H](Cc1ccco1)c1ccc([N+](=O)[O-])cc1
O 2.057 -1.657 3.005
C 0.910 -1.430 2.712
C 0.397 -1.349 1.291
C 1.494 -1.700 0.278
C 0.988 -1.645 -1.115
C 1.287 -0.872 -2.188
C 0.398 -1.274 -3.240
C -0.373 -2.257 -2.720
O -0.032 -2.499 -1.423
C -0.183 0.021 1.032
C 0.523 1.165 1.409
C 0.034 2.430 1.116
C -1.171 2.530 0.439
N -1.691 3.865 0.114
O -2.764 3.927 -0.468
O -1.019 4.830 0.445
C -1.899 1.417 0.052
C -1.394 0.160 0.355
H 0.152 -1.250 3.494
H -0.413 -2.079 1.210
H 1.887 -2.690 0.510
H 2.320 -0.997 0.378
H 2.043 -0.108 -2.224
H 0.346 -0.884 -4.240
H -1.162 -2.867 -3.120
H 1.468 1.069 1.929
H 0.565 3.325 1.399
H -2.831 1.544 -0.477
H -1.937 -0.723 0.049

COP(=O)(OC)[C@H]1C[C@@H](C#N)CO1

Double bond: P3=O4
Triple bond: C10#N11

25
COP(=O)(OC)[C@H]1C[C@@H](C#N)CO1
C -2.017 1.445 1.831
O -1.154 0.308 2.010
P -0.639 -0.480 0.742
O -1.591 -0.537 -0.368
O -0.166 -1.851 1.358
C -1.156 -2.837 1.693
C 0.951 0.258 0.296
C 1.588 -0.412 -0.936
C 1.807 0.777 -1.885
C 1.788 0.409 -3.297
N 1.763 0.123 -4.416
C 0.664 1.703 -1.476
O 0.683 1.625 -0.058
H -2.775 1.222 1.084
H -1.428 2.304 1.520
H -2.478 1.633 2.794
H -0.614 -3.741 1.944
H -1.810 -3.011 0.841
H -1.737 -2.501 2.549
H 1.614 0.268 1.160
H 0.902 -1.122 -1.395
H 2.513 -0.928 -0.692
H 2.757 1.267 -1.666
H 0.818 2.741 -1.755
H -0.285 1.337 -1.876